## Geometry (computed, isolated molecules, Å, at the energy minimum)

24
C10H11FO2
C -1.1896 -1.1303 -1.6611
H 1.5599 -2.4537 -3.1685
C -1.4860 1.0193 -0.3864
C -0.1129 1.0172 1.7202
H -2.5187 0.9674 -0.7304
H 2.2385 0.4200 2.6825
H 1.3995 1.4838 3.8218
F 2.7464 -0.3049 -2.3839
O 0.6092 1.9150 1.3649
H 1.1564 1.2550 -1.0889
C -0.6446 0.0654 -1.1915
H -2.1902 1.2933 1.6398
C 0.9304 -1.7694 -2.6201
H 1.5210 -0.2644 4.1689
C 1.4518 -0.5797 -2.1474
H -1.1374 2.0409 -0.5294
O 0.1756 0.1995 2.7420
C -1.4501 0.6927 1.1062
H -2.2335 -1.3476 -1.4761
C 1.4194 0.4853 3.3933
H -1.6851 -0.3538 1.2909
C 0.6993 0.3419 -1.4424
H -0.8483 -2.9557 -2.7343
C -0.4110 -2.0372 -2.3700

Structure: COC(=O)CCc1cccc(F)c1

16
C5H8ClNO
H 1.3320 -1.4746 0.9498
H -0.3399 1.9732 1.2992
H 1.3579 1.3002 -0.3934
H 1.8886 0.9923 1.2544
C 1.4099 -0.7604 0.1364
H 1.8093 -2.2490 -1.3012
C 1.1827 0.6771 0.4837
C 1.6655 -1.1986 -1.0947
H -3.6072 -1.2240 -0.4020
H 1.7338 -0.5118 -1.9284
N -2.1427 -0.3217 0.2696
O -3.0602 -0.5180 -0.7544
H -0.4220 0.3136 1.8998
C -0.2328 0.9247 1.0178
C -1.2919 0.5889 0.0207
Cl -1.2830 1.4881 -1.4574

Structure: C=CCC/C(Cl)=N/O

16
C5H8ClNO
C -0.4915 0.8174 2.0847
H 0.2792 1.5723 2.1711
H 0.1204 1.9295 -0.1959
H 0.5093 -3.3321 -0.1573
C 0.0381 0.0994 -1.3444
N 1.4124 -1.7245 -0.3345
C 1.2526 -0.5331 -0.7505
H -0.6750 -0.6878 -1.5779
C -1.0161 0.5037 0.9018
H -1.4509 1.5655 -0.8988
H 0.3287 0.5917 -2.2725
O 0.2404 -2.4791 -0.5058
Cl 2.6328 0.4913 -0.5643
C -0.5907 1.1262 -0.3905
H -1.7749 -0.2694 0.8423
H -0.8148 0.3290 2.9923

Structure: C=CCC/C(Cl)=N\O

12
C4H2F3NO2
F -1.8259 -2.8509 -0.2021
H 0.3192 3.0328 1.2354
C 0.4046 2.0893 0.7341
N 0.8613 0.2314 -0.4325
H 2.2141 1.9186 -0.4828
F -0.7629 -1.7787 -1.7282
C -0.2399 0.1345 0.2136
F 0.2971 -2.5780 -0.0393
C -0.8316 -2.0176 -0.4318
C 1.2961 1.5181 -0.0961
O -0.6152 1.1840 0.9460
O -1.1169 -0.8835 0.2838

Structure: FC(F)(F)Oc1ncco1